Conformers, calculated (isolated molecules, atoms numbered as in the SMILES, hydrogens last, from a machine-learned potential, ±0.4 kJ/mol):

C=C(C)/C=C\[C@H]1C[C@H]1C(F)(F)F:

{"conformer": "1", "shape": "C1-C2-C4-C5 43°; C4-C5-C6-C7 167°; C7-C8-C9-F10 -94°", "delta_e_kj_per_mol": 0.0}
{"conformer": "2", "shape": "C1-C2-C4-C5 -178°; C4-C5-C6-C7 -179°; C7-C8-C9-F10 -94°", "delta_e_kj_per_mol": 2.3}
{"conformer": "3", "shape": "C1-C2-C4-C5 -176°; C4-C5-C6-C7 83°; C7-C8-C9-F10 147°", "delta_e_kj_per_mol": 7.1}
{"conformer": "4", "shape": "C1-C2-C4-C5 42°; C4-C5-C6-C7 51°; C7-C8-C9-F10 -94°", "delta_e_kj_per_mol": 7.8}

C=C(C)/C=C\[C@H]1C[C@@H]1C(F)(F)F:

{"conformer": "1", "shape": "C1-C2-C4-C5 -178°; C4-C5-C6-C7 153°; C7-C8-C9-F10 -34°", "delta_e_kj_per_mol": 0.0}
{"conformer": "2", "shape": "C1-C2-C4-C5 -47°; C4-C5-C6-C7 138°; C7-C8-C9-F10 86°", "delta_e_kj_per_mol": 0.9}
{"conformer": "3", "shape": "C1-C2-C4-C5 40°; C4-C5-C6-C7 50°; C7-C8-C9-F10 -32°", "delta_e_kj_per_mol": 7.6}
{"conformer": "4", "shape": "C1-C2-C4-C5 -46°; C4-C5-C6-C7 -115°; C7-C8-C9-F10 -37°", "delta_e_kj_per_mol": 7.8}

N=C(CF)CS:

{"conformer": "1", "shape": "N1-C2-C3-F4 -4°; N1-C2-C5-S6 101°; C2-C5-S6-H12 -61°", "delta_e_kj_per_mol": 0.0}
{"conformer": "2", "shape": "N1-C2-C3-F4 147°; N1-C2-C5-S6 1°; C2-C5-S6-H12 -76°", "delta_e_kj_per_mol": 4.0}
{"conformer": "3", "shape": "N1-C2-C3-F4 5°; N1-C2-C5-S6 119°; C2-C5-S6-H12 159°", "delta_e_kj_per_mol": 8.9}
{"conformer": "4", "shape": "N1-C2-C3-F4 -147°; N1-C2-C5-S6 -117°; C2-C5-S6-H12 -81°", "delta_e_kj_per_mol": 9.7}

CC(=O)NCNC(=O)[C@H](N)Cc1ccccc1:

{"conformer": "1", "shape": "C1-C2-N4-C5 172°; C2-N4-C5-N6 -75°; N4-C5-N6-C7 -67°; C5-N6-C7-O8 -4°; N6-C7-C9-N10 -19°", "delta_e_kj_per_mol": 0.0}
{"conformer": "2", "shape": "C1-C2-N4-C5 -169°; C2-N4-C5-N6 74°; N4-C5-N6-C7 67°; C5-N6-C7-O8 6°; N6-C7-C9-N10 -9°", "delta_e_kj_per_mol": 0.2}
{"conformer": "3", "shape": "C1-C2-N4-C5 172°; C2-N4-C5-N6 -73°; N4-C5-N6-C7 -72°; C5-N6-C7-O8 0°; N6-C7-C9-N10 -136°", "delta_e_kj_per_mol": 4.4}
{"conformer": "4", "shape": "C1-C2-N4-C5 -19°; C2-N4-C5-N6 -100°; N4-C5-N6-C7 80°; C5-N6-C7-O8 11°; N6-C7-C9-N10 -142°", "delta_e_kj_per_mol": 11.4}
{"conformer": "5", "shape": "C1-C2-N4-C5 17°; C2-N4-C5-N6 78°; N4-C5-N6-C7 67°; C5-N6-C7-O8 5°; N6-C7-C9-N10 -10°", "delta_e_kj_per_mol": 12.2}

O=C(C/C=N/O)n1ncnn1:

{"conformer": "1", "shape": "O1-C2-C3-C4 -4°; C2-C3-C4-N5 -124°; C4-N5-O6-H15 -180°; O1-C2-N7-N8 0°", "delta_e_kj_per_mol": 0.0}
{"conformer": "2", "shape": "O1-C2-C3-C4 104°; C2-C3-C4-N5 -4°; C4-N5-O6-H15 180°; O1-C2-N7-N8 -7°", "delta_e_kj_per_mol": 1.5}
{"conformer": "3", "shape": "O1-C2-C3-C4 -4°; C2-C3-C4-N5 -124°; C4-N5-O6-H15 -179°; O1-C2-N7-N8 -179°", "delta_e_kj_per_mol": 2.0}
{"conformer": "4", "shape": "O1-C2-C3-C4 -110°; C2-C3-C4-N5 109°; C4-N5-O6-H15 179°; O1-C2-N7-N8 3°", "delta_e_kj_per_mol": 2.4}
{"conformer": "5", "shape": "O1-C2-C3-C4 -105°; C2-C3-C4-N5 6°; C4-N5-O6-H15 -179°; O1-C2-N7-N8 -173°", "delta_e_kj_per_mol": 3.7}

O=C(C/C=N\O)n1ncnn1:

{"conformer": "1", "shape": "O1-C2-C3-C4 -1°; C2-C3-C4-N5 -179°; C4-N5-O6-H15 180°; O1-C2-N7-N8 0°", "delta_e_kj_per_mol": 0.0}
{"conformer": "2", "shape": "O1-C2-C3-C4 -3°; C2-C3-C4-N5 178°; C4-N5-O6-H15 180°; O1-C2-N7-N8 -180°", "delta_e_kj_per_mol": 1.8}
{"conformer": "3", "shape": "O1-C2-C3-C4 131°; C2-C3-C4-N5 -55°; C4-N5-O6-H15 178°; O1-C2-N7-N8 -11°", "delta_e_kj_per_mol": 3.4}
{"conformer": "4", "shape": "O1-C2-C3-C4 -16°; C2-C3-C4-N5 -74°; C4-N5-O6-H15 179°; O1-C2-N7-N8 -1°", "delta_e_kj_per_mol": 3.9}